**Computed geometry (gas phase, Å, at the energy minimum)**

33
C12H15F3N2O
H -0.6415 1.1429 0.2195
H 1.9443 3.9131 -0.0466
C -2.0474 -1.5621 -1.4574
F -3.9603 -0.3564 -0.8226
C -3.5481 -1.5197 -1.3293
H -0.5662 1.0687 1.9753
C -1.4210 -1.7709 -2.6712
C 2.5440 1.8567 -0.1244
H 1.1232 2.8609 2.0255
O 1.9769 0.5559 -0.1595
H 3.1886 1.9460 0.7600
H 3.1675 1.9341 -1.0123
C 0.7508 -1.1868 0.8626
N -1.3789 -1.3856 -0.3162
H -1.9835 -1.9124 -3.5818
C 0.5817 -1.6292 -1.6260
C -0.0533 -1.4153 -0.3908
C 1.1701 0.2839 0.9783
C 0.0247 -1.6667 2.1121
F -3.9969 -2.4861 -0.5272
F -4.1418 -1.6742 -2.5173
H 1.7946 0.3777 1.8798
H 0.8957 2.8800 -1.0183
H 0.6343 -1.4785 2.9955
C 1.4731 2.9301 -0.0927
N -0.0845 -1.8076 -2.7574
H 1.6841 -1.7443 0.7523
H -0.1707 -2.7359 2.0519
H 1.6616 -1.6460 -1.6791
C 0.0195 1.2742 1.0789
H -0.2655 3.4169 1.1061
C 0.5569 2.7019 1.1030
H -0.9321 -1.1654 2.2291
SMILES: C[C@@H](c1cncc(C(F)(F)F)n1)[C@@H]1CCCCO1

14
C6H5NOS
C -0.7351 1.5949 -0.1661
S 0.4916 -0.4841 -1.5979
O -3.3679 -0.7890 0.0601
C 0.9114 -0.0690 0.8851
H -0.5859 2.1626 0.7515
H 2.3163 -1.7480 1.2301
C 0.2074 0.4357 -0.1726
C 1.5552 -1.5442 -0.7772
C 1.6900 -1.2071 0.5384
H 0.8698 0.3622 1.8745
N -2.1352 1.2136 -0.2463
C -2.7026 0.1626 -0.0735
H 2.0228 -2.3563 -1.3069
H -0.5377 2.2664 -0.9994
SMILES: O=C=NCc1cccs1

19
C7H9NO2
H -0.6458 0.7239 -1.9809
N -2.7676 -2.0550 0.6139
C -0.1601 0.1107 -1.2252
C -2.1125 -1.5995 -0.4872
C 0.3857 0.8971 0.0156
C 2.8558 1.6417 0.1246
H 2.5743 2.5997 -0.2948
C -0.6262 0.1099 0.8244
O 2.3533 1.3913 1.4416
H 0.2020 1.9718 -0.0146
H 0.5656 -0.5452 -1.7047
O -2.3333 -2.0178 -1.6096
H 2.1137 -0.4086 0.3557
H -2.6369 -1.6311 1.5116
H -3.5209 -2.7036 0.4809
C -1.0855 -0.5653 -0.2441
H -0.8605 0.1118 1.8804
H 3.8793 1.3311 -0.0381
C 1.8196 0.6371 0.3506
SMILES: NC(=O)C1=C[C@@H]([C@H]2CO2)C1

29
C11H10N4O3S
H -0.3163 0.6336 2.1713
H -2.7470 -1.9662 1.0012
C 1.5731 0.8309 1.1755
H -5.7657 -1.6932 -0.3220
S 2.1784 -1.5502 0.1578
C 2.4415 1.6778 0.4929
H 1.6434 -0.9978 -2.6637
N -0.4267 -1.0892 -2.8570
N 1.9301 -0.5288 1.4154
O -4.9905 -1.8122 0.2323
H 1.3521 -0.9902 2.1058
C 0.6779 -1.4334 -0.7911
H -0.9314 3.0066 1.8454
H 0.5942 4.5226 0.6154
C -1.5559 -1.2777 -2.1892
C 0.0100 2.6390 1.4631
H 2.7467 3.6593 -0.2480
H -2.4824 -1.2240 -2.7431
N -3.9416 -1.5957 -0.6483
O 2.2554 -2.8502 0.7282
C 0.3553 1.3070 1.6548
C 0.7085 -1.1604 -2.1487
C 0.8656 3.4887 0.7712
C -1.5781 -1.5333 -0.8079
H 3.3850 1.2968 0.1339
C -2.8187 -1.7220 -0.0541
C 2.0746 3.0022 0.2849
O 3.2113 -1.0259 -0.6696
N -0.4488 -1.6142 -0.1067
SMILES: O=S(=O)(Nc1ccccc1)c1cncc(/C=N/O)n1